Bonds broken and formed (computed, isolated molecules, 298.15 K, bond dissociation enthalpies in kJ/mol, machine-learned potential, ±2 kJ/mol):

CC(C)(C)C[SiH3] + water (O) → OC[SiH3] + isobutane (CC(C)C): ΔH 77 kJ/mol
  broken: C-C in CC(C)(C)C[SiH3] 348, O-H in water (O) 496
  formed: C-O in OC[SiH3] 362, C-H in isobutane (CC(C)C) 405

CC(=O)CC=CN + hydrogen peroxide (OO) → acetic acid (CC(=O)O) + NC=CCO: ΔH -286 kJ/mol
  broken: C-C in CC(=O)CC=CN 287, O-O in hydrogen peroxide (OO) 210
  formed: C-O in acetic acid (CC(=O)O) 457, C-O in NC=CCO 326

ONC1CCCC1O + hydrogen chloride (Cl) → ONC1CCCC1Cl + water (O): ΔH -20 kJ/mol
  broken: C-O in ONC1CCCC1O 399, Cl-H in hydrogen chloride (Cl) 431
  formed: C-Cl in ONC1CCCC1Cl 354, O-H in water (O) 496